# Conformers (calculated, gas phase, atoms numbered as in the SMILES, hydrogens last, ±0.1 kcal/mol)

## N#C[C@@H]1CC[C@H](N)[C@H](C2CC2)C1

conformer	shape	energy above the lowest (kcal/mol)
1	C5-C6-N7-H19 172°; C6-C8-C9-C10 76°; C2 on C3 equatorial; N7 on C6 axial; C9 on C8 equatorial	0.00
2	C5-C6-N7-H19 172°; C6-C8-C9-C10 148°; C2 on C3 equatorial; N7 on C6 axial; C9 on C8 equatorial	1.05
3	C5-C6-N7-H19 64°; C6-C8-C9-C10 -99°; C2 on C3 equatorial; N7 on C6 axial; C9 on C8 equatorial	1.34
4	C5-C6-N7-H19 -178°; C6-C8-C9-C10 -97°; C2 on C3 equatorial; N7 on C6 axial; C9 on C8 equatorial	2.67
5	C5-C6-N7-H19 58°; C6-C8-C9-C10 -60°; C2 on C3 equatorial; N7 on C6 axial; C9 on C8 equatorial	3.87

## O=C(CS)Nc1cncc(O[C@@H]2CCCS2)n1

conformer	shape	energy above the lowest (kcal/mol)
1	O1-C2-C3-S4 164°; C2-C3-S4-H20 -70°; O1-C2-N5-C6 1°; C2-N5-C6-C7 1°; C9-C10-O11-C12 -179°	0.00
2	O1-C2-C3-S4 91°; C2-C3-S4-H20 67°; O1-C2-N5-C6 -4°; C2-N5-C6-C7 -1°; C9-C10-O11-C12 -178°	0.60
3	O1-C2-C3-S4 -91°; C2-C3-S4-H20 -69°; O1-C2-N5-C6 2°; C2-N5-C6-C7 1°; C9-C10-O11-C12 -175°	0.70
4	O1-C2-C3-S4 -91°; C2-C3-S4-H20 57°; O1-C2-N5-C6 3°; C2-N5-C6-C7 -4°; C9-C10-O11-C12 -178°	1.52

## C=C[C@@]1(C)[C@@H](NC(=O)c2cnsn2)CO[C@@H]1Cl

conformer	shape	energy above the lowest (kcal/mol)
1	C1-C2-C3-C4 -14°; C3-C5-N6-C7 -140°; C5-N6-C7-O8 -5°; N6-C7-C9-C10 -179°	0.00
2	C1-C2-C3-C4 145°; C3-C5-N6-C7 -110°; C5-N6-C7-O8 -2°; N6-C7-C9-C10 178°	0.68

## C=C[C@@]1(C)[C@@H](NC(=O)c2cnsn2)CO[C@H]1Cl

conformer	shape	energy above the lowest (kcal/mol)
1	C1-C2-C3-C4 0°; C3-C5-N6-C7 -103°; C5-N6-C7-O8 -5°; N6-C7-C9-C10 178°	0.00
2	C1-C2-C3-C4 100°; C3-C5-N6-C7 -99°; C5-N6-C7-O8 -6°; N6-C7-C9-C10 179°	0.94
3	C1-C2-C3-C4 -90°; C3-C5-N6-C7 -164°; C5-N6-C7-O8 2°; N6-C7-C9-C10 -179°	1.21
4	C1-C2-C3-C4 -19°; C3-C5-N6-C7 -144°; C5-N6-C7-O8 -2°; N6-C7-C9-C10 180°	2.85